Enthalpies of homolysis, calculated (isolated molecules, 298.15 K, machine-learned potential, ±0.019 eV)

**COc1cnsc1**

bond	radicals formed	enthalpy of homolysis (eV)
C-O	methyl radical, [CH3] + [O]c1cnsc1	2.751
C-H	[CH2]Oc1cnsc1 + hydrogen atom, [H]	4.263
C-O	methoxy radical, C[O] + [c]1cnsc1	4.448
C-H	COc1[c]nsc1 + hydrogen atom, [H]	4.843
C-H	COc1[c]snc1 + hydrogen atom, [H]	5.094

**Clc1ccc[nH]1**

bond	radicals formed	enthalpy of homolysis (eV)
N-H	ClC1=CC=C[N]1 + hydrogen atom, [H]	3.893
C-Cl	chlorine atom, [Cl] + [c]1ccc[nH]1	4.408
C-H	Clc1c[c]c[nH]1 + hydrogen atom, [H]	5.180
C-H	Clc1cc[c][nH]1 + hydrogen atom, [H]	5.209
C-H	Clc1[c]cc[nH]1 + hydrogen atom, [H]	5.234